Torsional energies of CS(=O)(=O)[C@H]1C=C[C@@H](C)C=C1, calculated (gas phase, the rest relaxed at each angle, atoms numbered as in the SMILES, hydrogens last, ±0.1 kcal/mol):

C1-S2-C5-C6 angle (degrees): relative energy (kcal/mol)
0: 5.8
60: 1.9
120: 5.8
180: 1.9
240: 5.6
300: 0.0